Calculated conformers (isolated molecules, atoms numbered as in the SMILES, hydrogens last, machine-learned potential, ±0.1 kcal/mol):

FC(F)(F)O/C=C/c1cccc(C2CC2)c1

conformer: shape, energy above the lowest (kcal/mol)
1: F1-C2-O5-C6 -180°; C2-O5-C6-C7 167°; C6-C7-C8-C9 -19°; C11-C12-C13-C14 35°, 0.00
2: F1-C2-O5-C6 -179°; C2-O5-C6-C7 167°; C6-C7-C8-C9 -19°; C11-C12-C13-C14 -147°, 0.01
3: F1-C2-O5-C6 61°; C2-O5-C6-C7 168°; C6-C7-C8-C9 161°; C11-C12-C13-C14 125°, 0.94
4: F1-C2-O5-C6 61°; C2-O5-C6-C7 166°; C6-C7-C8-C9 162°; C11-C12-C13-C14 -58°, 0.94
5: F1-C2-O5-C6 59°; C2-O5-C6-C7 -167°; C6-C7-C8-C9 19°; C11-C12-C13-C14 129°, 0.99

CN(C)C/C(=N/O)C(N)=O

1: C1-N2-C4-C5 -66°; N2-C4-C5-N6 125°; C5-N6-O7-H19 -4°; C4-C5-C8-N9 12°; C5-C8-N9-H20 16°; hydrogen bond O7-H···O10 1.66 Å; hydrogen bond N9-H···N2 1.99 Å, 0.00
2: C1-N2-C4-C5 159°; N2-C4-C5-N6 111°; C5-N6-O7-H19 -178°; C4-C5-C8-N9 143°; C5-C8-N9-H20 175°; hydrogen bond N9-H···O7 2.06 Å, 5.45
3: C1-N2-C4-C5 -63°; N2-C4-C5-N6 100°; C5-N6-O7-H19 -179°; C4-C5-C8-N9 148°; C5-C8-N9-H20 20°; hydrogen bond N9-H···O7 2.00 Å, 6.23
4: C1-N2-C4-C5 -172°; N2-C4-C5-N6 97°; C5-N6-O7-H19 -179°; C4-C5-C8-N9 147°; C5-C8-N9-H20 21°; hydrogen bond N9-H···O7 2.01 Å, 7.25

CN(C)C/C(=N\O)C(N)=O

1: C1-N2-C4-C5 68°; N2-C4-C5-N6 41°; C5-N6-O7-H19 -14°; C4-C5-C8-N9 -177°; C5-C8-N9-H20 1°; hydrogen bond O7-H···N2 1.76 Å, 0.00
2: C1-N2-C4-C5 64°; N2-C4-C5-N6 94°; C5-N6-O7-H19 177°; C4-C5-C8-N9 165°; C5-C8-N9-H20 171°, 3.36
3: C1-N2-C4-C5 -74°; N2-C4-C5-N6 103°; C5-N6-O7-H19 178°; C4-C5-C8-N9 161°; C5-C8-N9-H20 171°, 3.56
4: C1-N2-C4-C5 -169°; N2-C4-C5-N6 81°; C5-N6-O7-H19 179°; C4-C5-C8-N9 173°; C5-C8-N9-H20 174°, 3.94

CC#CC[C@@H](C#N)P(C)C

1: C3-C4-C5-C6 63°; C4-C5-P8-C9 -176°, 0.00
2: C3-C4-C5-C6 -58°; C4-C5-P8-C9 174°, 0.23
3: C3-C4-C5-C6 177°; C4-C5-P8-C9 -71°, 0.39
4: C3-C4-C5-C6 64°; C4-C5-P8-C9 78°, 1.58
5: C3-C4-C5-C6 173°; C4-C5-P8-C9 -171°, 1.66

N#C[C@@H]1CCNCS1

1: C2 on C3 axial, 0.00
2: C2 on C3 equatorial, 1.21
3: C2 on C3 axial, 2.43
4: C2 on C3 equatorial, 3.88
5: differs in other angles, 6.29

O[C@@H](C[C@@H]1CO1)[C@@H](O)C(F)F

1: H12-O1-C2-C3 -91°; O1-C2-C3-C4 62°; C2-C3-C4-C5 145°; O1-C2-C7-O8 -44°; C2-C7-O8-H20 -87°; hydrogen bond O1-H···O8 2.09 Å; hydrogen bond O8-H···O6 1.94 Å, 0.00
2: H12-O1-C2-C3 40°; O1-C2-C3-C4 -68°; C2-C3-C4-C5 131°; O1-C2-C7-O8 54°; C2-C7-O8-H20 -41°; hydrogen bond O1-H···O6 1.98 Å; hydrogen bond O8-H···O1 2.11 Å, 0.58
3: H12-O1-C2-C3 35°; O1-C2-C3-C4 -68°; C2-C3-C4-C5 132°; O1-C2-C7-O8 -71°; C2-C7-O8-H20 176°; hydrogen bond O1-H···O6 2.00 Å, 1.06
4: H12-O1-C2-C3 40°; O1-C2-C3-C4 -72°; C2-C3-C4-C5 131°; O1-C2-C7-O8 177°; C2-C7-O8-H20 180°; hydrogen bond O1-H···O6 2.01 Å, 1.24
5: H12-O1-C2-C3 -169°; O1-C2-C3-C4 60°; C2-C3-C4-C5 148°; O1-C2-C7-O8 -41°; C2-C7-O8-H20 -72°; hydrogen bond O8-H···O6 1.91 Å, 1.28